**Computed reaction enthalpies from bond strengths (isolated molecules, 298.15 K, bond dissociation enthalpies in kJ/mol, ±2 kJ/mol)**

COC(=O)c1coc(OC(C)=O)n1 + O (water) → CO (methanol) + CC(=O)Oc1nc(C(=O)O)co1; broken C-O in COC(=O)c1coc(OC(C)=O)n1 372.3, O-H in O (water) 496.4; formed C-O in CO (methanol) 384.1, O-H in CC(=O)Oc1nc(C(=O)O)co1 465.3; ΔH 868.7 - 849.4 = 19.3 kJ/mol